Proton affinities of O=C(O)OCC(F)(F)F, computed (gas phase, 298.15 K, ±2 kJ/mol)

ion formed,atom,proton affinity (kJ/mol)
OC(=[OH+])OCC(F)(F)F,O,767
O=C(O)[OH+]CC(F)(F)F,O,673
O=C([OH2+])OCC(F)(F)F,O,662